## Geometry and vibrations of COC(=O)C#CCCC#N, C7H7NO2, computed (isolated molecules, Å, at the energy minimum)

17
COC(=O)C#CCCC#N
C 1.441 -1.365 2.190
H -1.443 3.228 -2.773
O -1.379 1.248 -2.146
O -1.160 2.491 -0.282
H -2.973 2.581 -2.157
H 1.915 -1.959 0.165
C 0.314 -0.613 0.128
C 1.030 -1.718 0.754
H 0.561 -1.135 2.788
H -2.345 2.022 -3.734
N 2.729 -3.363 3.286
C 2.163 -2.472 2.817
C -0.973 1.471 -0.893
H 2.078 -0.482 2.192
C -0.274 0.321 -0.357
C -2.083 2.351 -2.736
H 0.398 -2.605 0.757

Frequencies (harmonic, cm-1): 13, 48, 50, 110, 135, 158, 177, 216, 316, 354, 386, 405, 483, 550, 602, 764, 766, 834, 951, 988, 1036, 1041, 1113, 1185, 1212, 1224, 1291, 1309, 1323, 1392, 1478, 1480, 1489, 1497, 1507, 1776, 2301, 2315, 3062, 3069, 3079, 3104, 3130, 3153, 3188
Zero-point energy: 335.3 kJ/mol
Entropy at 298.15 K (vibrations below 60 cm^-1 counted as 60): 438.6 J/(mol K)
Rotational constants (GHz): 7.065, 0.378, 0.361